Bond strengths of O=C1CCCC1[SiH3], computed (isolated molecules, 298.15 K, ±0.4 kcal/mol)

{"bond": "C-H", "radicals_formed": "O=C1C[CH]CC1[SiH3] + hydrogen atom ([H])", "bond_dissociation_enthalpy_kcal_per_mol": 98.2}
{"bond": "C-H", "radicals_formed": "O=C1CC[CH]C1[SiH3] + hydrogen atom ([H])", "bond_dissociation_enthalpy_kcal_per_mol": 96.6}
{"bond": "Si-H", "radicals_formed": "O=C1CCCC1[SiH2] + hydrogen atom ([H])", "bond_dissociation_enthalpy_kcal_per_mol": 92.1}
{"bond": "C-H", "radicals_formed": "O=C1[CH]CCC1[SiH3] + hydrogen atom ([H])", "bond_dissociation_enthalpy_kcal_per_mol": 92.0}
{"bond": "C-H", "radicals_formed": "O=C1CCC[C]1[SiH3] + hydrogen atom ([H])", "bond_dissociation_enthalpy_kcal_per_mol": 89.6}
{"bond": "C-Si", "radicals_formed": "O=C1[CH]CCC1 + [SiH3]", "bond_dissociation_enthalpy_kcal_per_mol": 77.7}